# Reaction thermochemistry (calculated, gas phase, 298.15 K, from a machine-learned potential, ±0.7 kcal/mol)

reaction	heat of reaction (kcal/mol)	Gibbs energy of reaction (kcal/mol)	log10 K
CB(C)Cc1ccc([N+](=O)[O-])cc1 + ClCl → CB(C)Cc1ccc([N+](=O)[O-])c(Cl)c1 + Cl	-22.3	-21.7	15.9
CB(C)Cc1ccc([N+](=O)[O-])cc1 + ClCl → CB(CCl)Cc1ccc([N+](=O)[O-])cc1 + Cl	-26.8	-25.6	18.7
CB(C)Cc1ccc([N+](=O)[O-])cc1 + 3 [H][H] → CB(C)Cc1ccc(N)cc1 + 2 O	-107.1	-103.7	76.0
CB(C)Cc1ccc([N+](=O)[O-])cc1 + ClCl → CB(C)C(Cl)c1ccc([N+](=O)[O-])cc1 + Cl	-27.3	-26.3	19.3
CB(C)Cc1ccc([N+](=O)[O-])cc1 + O[N+](=O)[O-] → CB(C)Cc1ccc([N+](=O)[O-])cc1[N+](=O)[O-] + O	-30.6	-26.2	19.2
CB(C)Cc1ccc([N+](=O)[O-])cc1 + O[N+](=O)[O-] → CB(C)Cc1ccc([N+](=O)[O-])c([N+](=O)[O-])c1 + O	-19.7	-18.0	13.2
CB(C)Cc1ccc([N+](=O)[O-])cc1 + ClCl → CB(C)Cc1ccc([N+](=O)[O-])cc1Cl + Cl	-29.5	-28.5	20.9
CB(C)Cc1ccccc1 + O[N+](=O)[O-] → CB(C)Cc1ccc([N+](=O)[O-])cc1 + O	-31.6	-30.1	22.1
CB(C)Cc1ccccc1 + ClCl → CB(C)Cc1cccc(Cl)c1 + Cl	-29.9	-29.3	21.5
CB(C)Cc1ccccc1 + ClCl → CB(C)C(Cl)c1ccccc1 + Cl	-28.4	-27.4	20.1
CB(C)Cc1ccccc1 + ClCl → CB(CCl)Cc1ccccc1 + Cl	-26.8	-25.1	18.4
CB(C)Cc1ccccc1 + ClCl → CB(C)Cc1ccc(Cl)cc1 + Cl	-29.6	-29.0	21.3
CB(C)Cc1ccco1 + ClCl → CB(C)C(Cl)c1ccco1 + Cl	-26.8	-26.1	19.1
CB(C)Cc1ccco1 + ClCl → CB(CCl)Cc1ccco1 + Cl	-27.0	-26.0	19.1
CB(C)Cc1ccco1 + O[N+](=O)[O-] → CB(C)Cc1cc([N+](=O)[O-])co1 + O	-28.3	-26.9	19.7
CB(C)Cc1ccco1 + ClCl → CB(C)Cc1ccc(Cl)o1 + Cl	-26.7	-26.2	19.2
CB(C)Cc1ccco1 + ClCl → CB(C)Cc1cc(Cl)co1 + Cl	-26.5	-26.0	19.0